# Bond dissociation enthalpies of C#CC(C=CC(C)=O)OC=C (calculated, isolated molecules, 298.15 K, ±0.5 kcal/mol)

bond: radicals formed; bond dissociation enthalpy (kcal/mol)
- C-H: [C]#CC(C=CC(C)=O)OC=C + hydrogen atom, [H]; 133.5
- C-H: [CH]=COC(C#C)C=CC(C)=O + hydrogen atom, [H]; 112.7
- C-H: C#CC([C]=CC(C)=O)OC=C + hydrogen atom, [H]; 110.4
- C-H: C#CC(C=CC(C)=O)O[C]=C + hydrogen atom, [H]; 110.4
- C-H: C#CC(C=[C]C(C)=O)OC=C + hydrogen atom, [H]; 109.7
- C-O: C#CC([O])C=CC(C)=O + vinyl radical, [CH]=C; 101.9
- C-C: [C]#C + C=CO[CH]C=CC(C)=O; 100.1
- C-C: [CH]=CC(C#C)OC=C + acetyl radical, C[C]=O; 96.3
- C-H: C#CC(C=CC([CH2])=O)OC=C + hydrogen atom, [H]; 95.8
- C-C: C#C[CH]OC=C + [CH]=CC(C)=O; 87.2
- C-C: C#CC(C=C[C]=O)OC=C + methyl radical, [CH3]; 84.6
- C-H: C#C[C](C=CC(C)=O)OC=C + hydrogen atom, [H]; 73.5
- C-O: C#C[CH]C=CC(C)=O + C=C[O]; 38.7